A distorted molecule, calculated positions (Å) and forces (eV/Å, ±0.009). Atoms in the order of the SMILES, hydrogens last

COCCC(=O)C(=O)Cc1cccs1:

Energy above the relaxed shape: 0.17 eV

atom x y z Fx Fy Fz
C1 1.18 2.12 0.16 0.00 0.01 -0.01
O2 0.99 1.14 -0.84 -0.01 0.00 0.01
C3 2.08 0.24 -0.90 -0.02 -0.01 -0.04
C4 1.72 -0.81 -1.93 0.02 0.00 0.04
C5 0.36 -1.39 -1.65 -0.02 -0.01 -0.02
O6 -0.55 -1.42 -2.45 0.02 0.00 0.01
C7 0.15 -2.03 -0.27 0.03 0.01 0.00
O8 1.10 -2.48 0.33 -0.01 0.00 0.00
C9 -1.27 -2.07 0.25 -0.02 -0.01 0.03
C10 -1.67 -0.70 0.71 0.01 -0.01 -0.02
C11 -1.35 -0.10 1.90 0.05 0.02 0.13
C12 -1.86 1.22 2.01 0.32 1.52 2.11
C13 -2.55 1.60 0.89 0.00 0.09 0.05
S14 -2.57 0.37 -0.29 0.00 0.00 0.01
H15 1.27 1.66 1.15 0.00 -0.01 0.01
H16 2.07 2.72 -0.04 0.00 0.00 0.00
H17 0.30 2.76 0.15 0.00 0.00 0.00
H18 3.00 0.77 -1.19 0.01 0.01 0.00
H19 2.24 -0.22 0.08 0.01 -0.01 0.01
H20 2.46 -1.61 -1.89 0.00 0.00 -0.01
H21 1.70 -0.38 -2.93 0.00 0.00 -0.01
H22 -1.30 -2.77 1.08 0.00 0.02 -0.01
H23 -1.93 -2.41 -0.55 0.00 0.00 -0.01
H24 -0.79 -0.60 2.67 -0.01 0.00 -0.02
H25 -1.72 1.91 2.96 -0.34 -1.64 -2.26
H26 -3.04 2.54 0.70 -0.01 0.01 0.00

Bond to hydrogen, length, relaxed length, force on H away from its neighbour:
C1–H15 1.10 1.10 0.01
C1–H16 1.09 1.09 0.00
C1–H17 1.09 1.09 0.00
C3–H18 1.10 1.10 0.01
C3–H19 1.09 1.09 0.01
C4–H20 1.09 1.09 0.00
C4–H21 1.09 1.09 0.01
C9–H22 1.09 1.09 -0.02
C9–H23 1.09 1.09 0.01
C11–H24 1.08 1.08 -0.02
C12–H25 1.18 1.07 -2.81
C13–H26 1.08 1.08 0.01